Computed positions (Å), relaxed molecules. Atoms in the order of the SMILES, hydrogens last

CC(=O)/N=C\[Si](C)(C)C

22
CC(=O)/N=C\[Si](C)(C)C
C 1.089 2.076 2.224
C 1.497 1.225 1.058
O 2.151 0.209 1.158
N 1.148 1.766 -0.193
C 0.409 1.093 -0.992
Si -0.429 -0.601 -0.724
C 0.770 -1.940 -1.203
C -1.900 -0.588 -1.874
C -1.002 -0.785 1.042
H 0.041 2.359 2.139
H 1.676 2.994 2.214
H 1.266 1.536 3.149
H 0.253 1.573 -1.962
H 1.636 -1.915 -0.542
H 0.300 -2.922 -1.131
H 1.120 -1.810 -2.228
H -2.434 -1.538 -1.826
H -1.589 -0.436 -2.909
H -2.605 0.204 -1.616
H -1.552 0.095 1.379
H -0.170 -0.954 1.722
H -1.678 -1.639 1.117

Bonds of each atom but hydrogen, with their lengths:
C1: C2 1.500, H10 1.089, H11 1.090, H12 1.086
C2: C1 1.500, O3 1.212, N4 1.407
O3: C2 1.212
N4: C2 1.407, C5 1.280
C5: N4 1.280, Si6 1.909, H13 1.093
Si6: C5 1.909, C7 1.860, C8 1.867, C9 1.866
C7: Si6 1.860, H14 1.090, H15 1.091, H16 1.091
C8: Si6 1.867, H17 1.091, H18 1.091, H19 1.091
C9: Si6 1.866, H20 1.091, H21 1.088, H22 1.092

N4=C5 Z: C2 and Si6 on the same side

C/N=C(/C[SiH3])S(C)(=O)=O

20
C/N=C(/C[SiH3])S(C)(=O)=O
C -0.331 -0.108 -2.501
N 0.693 -0.277 -1.487
C 0.679 0.277 -0.351
C 1.770 0.053 0.649
Si 1.396 -1.392 1.798
S -0.654 1.387 0.251
C -2.064 0.325 0.356
O -0.911 2.387 -0.746
O -0.312 1.777 1.589
H -0.909 -1.031 -2.551
H 0.173 0.002 -3.458
H -0.993 0.744 -2.350
H 1.921 0.944 1.255
H 2.682 -0.178 0.100
H 2.417 -1.456 2.857
H 0.062 -1.226 2.409
H 1.404 -2.643 1.018
H -2.871 0.956 0.724
H -2.304 -0.067 -0.627
H -1.849 -0.470 1.065

Bonds of each atom but hydrogen, with their lengths:
C1: N2 1.451, H10 1.090, H11 1.087, H12 1.089
N2: C1 1.451, C3 1.264
C3: N2 1.264, C4 1.497, S6 1.836
C4: C3 1.497, Si5 1.884, H13 1.088, H14 1.089
Si5: C4 1.884, H15 1.472, H16 1.477, H17 1.474
S6: C3 1.836, C7 1.768, O8 1.435, O9 1.435
C7: S6 1.768, H18 1.089, H19 1.085, H20 1.087
O8: S6 1.435
O9: S6 1.435

N2=C3 Z: C1 and S6 on the same side

O=C1OCC[C@@H]1CCO

19
O=C1OCC[C@@H]1CCO
O -0.613 -1.572 1.463
C -0.626 -1.201 0.320
O -1.024 -2.016 -0.676
C -1.000 -1.316 -1.934
C -0.046 -0.153 -1.717
C -0.257 0.164 -0.240
C 0.909 0.877 0.435
C 0.664 1.353 1.864
O 0.847 0.356 2.841
H -2.012 -0.979 -2.156
H -0.681 -2.025 -2.692
H -0.253 0.688 -2.374
H 0.984 -0.475 -1.878
H -1.162 0.773 -0.127
H 1.138 1.752 -0.180
H 1.794 0.237 0.424
H -0.337 1.797 1.932
H 1.381 2.138 2.100
H 0.291 -0.395 2.598

Bonds of each atom but hydrogen, with their lengths:
O1: C2 1.202
C2: O1 1.202, O3 1.347, C6 1.521
O3: C2 1.347, C4 1.440
C4: O3 1.440, C5 1.520, H10 1.089, H11 1.086
C5: C4 1.520, C6 1.525, H12 1.087, H13 1.091
C6: C2 1.521, C5 1.525, C7 1.524, H14 1.097
C7: C6 1.524, C8 1.526, H15 1.094, H16 1.092
C8: C7 1.526, O9 1.408, H17 1.097, H18 1.089
O9: C8 1.408, H19 0.965

C[S@@](=O)/C=C\C=C\[C@@H]1CO1

20
C[S@@](=O)/C=C\C=C\[C@@H]1CO1
C 1.945 0.401 -3.442
S 1.978 1.226 -1.841
O 0.674 1.910 -1.696
C 2.013 -0.264 -0.884
C 1.128 -0.662 0.044
C -0.114 -0.020 0.431
C -0.896 -0.544 1.387
C -2.151 0.083 1.821
C -2.642 -0.083 3.192
O -3.229 -0.820 2.124
H 2.841 -0.206 -3.558
H 1.044 -0.205 -3.498
H 1.926 1.189 -4.191
H 2.921 -0.832 -1.057
H 1.368 -1.580 0.573
H -0.393 0.895 -0.072
H -0.624 -1.472 1.880
H -2.456 0.968 1.275
H -3.272 0.685 3.623
H -2.061 -0.672 3.890

Bonds of each atom but hydrogen, with their lengths:
C1: S2 1.801, H11 1.088, H12 1.087, H13 1.087
S2: C1 1.801, O3 1.480, C4 1.771
O3: S2 1.480
C4: S2 1.771, C5 1.343, H14 1.085
C5: C4 1.343, C6 1.451, H15 1.086
C6: C5 1.451, C7 1.342, H16 1.081
C7: C6 1.342, C8 1.469, H17 1.085
C8: C7 1.469, C9 1.466, O10 1.439, H18 1.084
C9: C8 1.466, O10 1.424, H19 1.083, H20 1.082
O10: C8 1.439, C9 1.424

C4=C5 Z: S2 and C6 on the same side
C6=C7 E: C5 and C8 on opposite sides

C=C(C)C[C@@](N)(O)COC

25
C=C(C)C[C@@](N)(O)COC
C -1.349 2.821 -0.282
C -1.457 1.545 0.101
C -2.415 1.120 1.173
C -0.613 0.477 -0.544
C 0.625 0.079 0.275
N 1.455 1.226 0.485
O 0.247 -0.490 1.531
C 1.447 -0.957 -0.479
O 0.703 -2.155 -0.527
C 1.440 -3.208 -1.108
H -1.949 3.595 0.178
H -0.665 3.116 -1.066
H -3.120 0.385 0.779
H -2.980 1.970 1.553
H -1.883 0.645 1.995
H -0.263 0.828 -1.515
H -1.203 -0.426 -0.704
H 0.896 2.000 0.822
H 2.152 1.015 1.188
H -0.011 -1.401 1.348
H 2.389 -1.118 0.062
H 1.678 -0.596 -1.484
H 1.732 -2.963 -2.133
H 0.801 -4.086 -1.117
H 2.342 -3.421 -0.527

Bonds of each atom but hydrogen, with their lengths:
C1: C2 1.337, H11 1.082, H12 1.081
C2: C1 1.337, C3 1.499, C4 1.506
C3: C2 1.499, H13 1.092, H14 1.089, H15 1.088
C4: C2 1.506, C5 1.537, H16 1.090, H17 1.090
C5: C4 1.537, N6 1.431, O7 1.430, C8 1.522
N6: C5 1.431, H18 1.012, H19 1.012
O7: C5 1.430, H20 0.964
C8: C5 1.522, O9 1.411, H21 1.098, H22 1.093
O9: C8 1.411, C10 1.411
C10: O9 1.411, H23 1.094, H24 1.086, H25 1.094

CO[C@@H]1CO[C@H](P(C)(C)=O)C1

26
CO[C@@H]1CO[C@H](P(C)(C)=O)C1
C -0.081 3.017 -0.669
O -0.674 1.767 -0.941
C 0.181 0.898 -1.654
C -0.633 -0.307 -2.072
O -0.657 -1.156 -0.933
C 0.624 -1.063 -0.307
P 0.420 -1.185 1.503
C -0.438 -2.749 1.726
C -0.785 0.079 1.927
O 1.712 -1.072 2.209
C 1.260 0.264 -0.767
H -0.827 3.620 -0.160
H 0.216 3.518 -1.595
H 0.798 2.923 -0.026
H 0.611 1.424 -2.513
H -1.658 -0.048 -2.326
H -0.154 -0.814 -2.916
H 1.249 -1.909 -0.613
H 0.233 -3.558 1.441
H -1.335 -2.783 1.110
H -0.701 -2.867 2.776
H -1.669 -0.002 1.299
H -1.052 -0.043 2.976
H -0.340 1.062 1.789
H 1.530 0.907 0.069
H 2.168 0.076 -1.336

Bonds of each atom but hydrogen, with their lengths:
C1: O2 1.410, H12 1.086, H13 1.094, H14 1.093
O2: C1 1.410, C3 1.412
C3: O2 1.412, C4 1.513, C11 1.534, H15 1.095
C4: C3 1.513, O5 1.421, H16 1.087, H17 1.095
O5: C4 1.421, C6 1.429
C6: O5 1.429, P7 1.826, C11 1.542, H18 1.095
P7: C6 1.826, C8 1.798, C9 1.797, O10 1.477
C8: P7 1.798, H19 1.089, H20 1.089, H21 1.089
C9: P7 1.797, H22 1.087, H23 1.089, H24 1.088
O10: P7 1.477
C11: C3 1.534, C6 1.542, H25 1.089, H26 1.088

C6 [C@H]: H18, P7, C11 anticlockwise seen from O5

CC(=O)CC(=N)c1ccc(N)cc1

25
CC(=O)CC(=N)c1ccc(N)cc1
C -0.253 -3.018 -2.484
C 0.584 -2.435 -1.383
O 1.739 -2.105 -1.542
C -0.103 -2.277 -0.032
C -0.988 -1.046 -0.028
N -2.184 -1.194 -0.459
C -0.404 0.231 0.444
C -1.224 1.250 0.940
C -0.696 2.456 1.362
C 0.681 2.689 1.294
N 1.220 3.879 1.769
C 1.507 1.675 0.807
C 0.974 0.462 0.399
H -1.236 -2.550 -2.492
H 0.250 -2.900 -3.439
H -0.405 -4.079 -2.280
H 0.659 -2.222 0.740
H -0.752 -3.135 0.137
H -2.675 -0.301 -0.467
H -2.291 1.088 1.026
H -1.347 3.221 1.764
H 2.130 4.107 1.405
H 0.596 4.667 1.748
H 2.576 1.837 0.750
H 1.638 -0.300 0.015

Bonds of each atom but hydrogen, with their lengths:
C1: C2 1.501, H14 1.089, H15 1.086, H16 1.091
C2: C1 1.501, O3 1.212, C4 1.524
O3: C2 1.212
C4: C2 1.524, C5 1.516, H17 1.086, H18 1.089
C5: C4 1.516, N6 1.280, C7 1.481
N6: C5 1.280, H19 1.019
C7: C5 1.481, C8 1.399, C13 1.398
C8: C7 1.399, C9 1.382, H20 1.083
C9: C8 1.382, C10 1.398, H21 1.082
C10: C9 1.398, N11 1.390, C12 1.396
N11: C10 1.390, H22 1.006, H23 1.005
C12: C10 1.396, C13 1.386, H24 1.083
C13: C7 1.398, C12 1.386, H25 1.081

Fc1ccc([C@H]2C=C[C@@H](S)C=C2)cc1

25
Fc1ccc([C@H]2C=C[C@@H](S)C=C2)cc1
F 4.857 -0.494 -0.058
C 3.563 -0.163 0.088
C 3.239 0.965 0.814
C 1.894 1.297 0.956
C 0.895 0.515 0.382
C -0.571 0.877 0.540
C -1.200 1.164 -0.794
C -2.277 0.533 -1.264
C -2.981 -0.553 -0.521
S -3.060 -2.087 -1.527
C -2.386 -0.827 0.822
C -1.311 -0.192 1.290
C 1.265 -0.617 -0.344
C 2.599 -0.966 -0.498
H 4.022 1.566 1.252
H 1.622 2.179 1.522
H -0.602 1.796 1.135
H -0.724 1.929 -1.396
H -2.671 0.784 -2.240
H -4.041 -0.306 -0.414
H -1.737 -2.283 -1.572
H -2.866 -1.594 1.415
H -0.922 -0.451 2.267
H 0.495 -1.231 -0.795
H 2.898 -1.839 -1.059

Bonds of each atom but hydrogen, with their lengths:
F1: C2 1.344
C2: F1 1.344, C3 1.380, C14 1.385
C3: C2 1.380, C4 1.393, H15 1.080
C4: C3 1.393, C5 1.392, H16 1.083
C5: C4 1.392, C6 1.518, C13 1.395
C6: C5 1.518, C7 1.503, C12 1.501, H17 1.095
C7: C6 1.503, C8 1.334, H18 1.084
C8: C7 1.334, C9 1.492, H19 1.082
C9: C8 1.492, S10 1.836, C11 1.494, H20 1.094
S10: C9 1.836, H21 1.338
C11: C9 1.494, C12 1.333, H22 1.082
C12: C6 1.501, C11 1.333, H23 1.083
C13: C5 1.395, C14 1.387, H24 1.083
C14: C2 1.385, C13 1.387, H25 1.080

C9 [C@@H]: H20, S10, C11 clockwise seen from C8